Calculated positions (Å) and forces (eV/Å, ±0.009), distorted molecules. Atoms in the order of the SMILES, hydrogens last

O=N[C@H](Cc1cccs1)C(F)F:

Energy above the relaxed shape: 3.60 eV

{"atoms": ["O", "N", "C", "C", "C", "C", "C", "C", "S", "C", "F", "F", "H", "H", "H", "H", "H", "H", "H"],
 "positions": [[-1.5, -1.76, 0.66], [-1.25, -0.92, 1.29], [-1.27, 0.38, 0.63], [0.19, 0.91, 0.54], [0.99, -0.01, -0.46], [1.83, -0.99, -0.39], [2.2, -1.51, -1.44], [1.94, -0.88, -2.55], [0.82, 0.36, -2.17], [-2.03, 1.2, 1.54], [-2.08, 2.45, 1.09], [-3.34, 0.81, 1.49], [-1.88, 0.23, -0.31], [0.64, 0.75, 1.59], [0.01, 1.95, 0.38], [1.97, -1.31, 0.8], [2.95, -2.36, -1.42], [1.99, -1.11, -3.68], [-1.7, 1.27, 2.52]],
 "forces": [[-3.47, -12.23, -8.75], [3.82, 10.09, 9.33], [0.57, -0.23, -1.7], [0.03, -3.05, 1.02], [-3.97, 6.45, -1.45], [-1.71, 0.75, 14.66], [7.58, -8.16, -6.31], [-2.32, 1.5, -5.19], [-0.25, 0.67, 0.35], [-2.59, 0.73, -0.44], [0.33, 2.19, -0.76], [0.17, -0.53, 0.55], [1.08, 0.54, 0.5], [-0.5, 0.35, -1.4], [1.07, 0.45, -0.76], [0.27, 0.17, -3.34], [-1.07, 0.74, -0.24], [0.47, 0.07, 2.15], [0.5, -0.51, 1.8]]}

CC(=O)NCC(=O)CC1CCC1:

Energy above the relaxed shape: 0.38 eV

{"atoms": ["C", "C", "O", "N", "C", "C", "O", "C", "C", "C", "C", "C", "H", "H", "H", "H", "H", "H", "H", "H", "H", "H", "H", "H", "H", "H", "H"],
 "positions": [[-4.49, 1.96, -1.4], [-3.01, 2.3, -1.06], [-2.64, 3.45, -0.99], [-2.23, 1.23, -0.85], [-0.83, 1.45, -0.5], [-0.22, 0.1, -0.34], [-0.78, -0.89, -0.51], [1.28, 0.14, 0.01], [1.91, -1.22, 0.2], [3.34, -1.33, 0.71], [2.92, -2.57, 1.54], [1.48, -2.05, 1.43], [-4.7, 2.41, -2.38], [-5.11, 2.39, -0.63], [-4.66, 0.89, -1.46], [-2.55, 0.3, -0.94], [-0.72, 2.0, 0.45], [-0.34, 2.04, -1.28], [1.83, 0.68, -0.76], [1.44, 0.72, 0.9], [1.79, -1.84, -0.67], [4.15, -1.47, -0.01], [3.59, -0.48, 1.37], [3.11, -3.48, 0.96], [3.36, -2.66, 2.58], [1.24, -1.44, 2.3], [0.73, -2.82, 1.29]],
 "forces": [[1.38, 0.08, -0.58], [-2.39, -0.2, -0.53], [0.54, 0.18, 0.15], [1.51, 1.18, 0.54], [-1.18, 0.35, -0.21], [4.13, 3.53, 0.59], [-2.57, -4.04, -0.63], [0.04, -0.51, -0.14], [-0.46, -0.14, 0.3], [0.9, 0.34, 0.24], [0.87, 0.48, 1.05], [-0.01, -0.78, 0.19], [-0.07, -0.07, 0.51], [-0.33, 0.25, 0.18], [-0.06, -0.09, 0.05], [-0.25, -0.64, -0.03], [-0.17, -0.13, -0.44], [0.0, -0.29, 0.38], [-0.15, 0.19, -0.33], [-0.14, 0.34, 0.46], [-0.13, -0.08, -0.39], [-0.17, 0.17, 0.08], [-0.05, -0.3, -0.24], [-0.2, -0.07, 0.15], [-0.49, -0.03, -1.24], [-0.1, 0.2, -0.02], [-0.42, 0.08, -0.06]]}

CP(C)c1cccc(CCl)c1:

Energy above the relaxed shape: 0.76 eV

{"atoms": ["C", "P", "C", "C", "C", "C", "C", "C", "C", "Cl", "C", "H", "H", "H", "H", "H", "H", "H", "H", "H", "H", "H", "H"],
 "positions": [[2.51, -1.43, 0.13], [0.91, -2.05, 0.58], [0.31, -2.74, -0.97], [-0.03, -0.48, 0.68], [-0.84, -0.24, 1.89], [-1.56, 0.92, 2.02], [-1.52, 1.86, 1.02], [-0.73, 1.65, -0.18], [-0.76, 2.72, -1.3], [-2.02, 2.25, -2.54], [-0.02, 0.5, -0.33], [3.08, -0.85, 0.91], [2.45, -0.81, -0.78], [3.23, -2.29, -0.14], [0.37, -1.95, -1.75], [0.77, -3.62, -1.25], [-0.73, -2.98, -0.95], [-0.75, -1.01, 2.67], [-2.13, 1.08, 2.94], [-2.15, 2.79, 1.03], [-0.99, 3.66, -0.89], [0.22, 2.67, -1.79], [0.59, 0.41, -1.23]],
 "forces": [[3.06, -0.35, -1.17], [-0.94, -0.38, 2.02], [-0.89, 2.36, -0.83], [-1.33, 0.62, 1.41], [2.44, -1.78, -2.02], [-0.33, 0.24, 0.68], [-0.02, 1.31, -2.18], [-2.04, 1.99, 1.08], [0.28, -2.56, 0.41], [0.54, 0.39, 0.47], [0.77, -1.22, 0.48], [-0.97, -0.46, -0.48], [0.12, -0.02, 0.29], [-1.28, 1.15, 0.44], [0.29, -0.63, -0.02], [1.42, -1.51, -0.6], [-0.82, 0.01, 0.54], [-0.36, 0.62, -0.45], [0.06, 0.12, -0.38], [0.76, -1.05, 0.26], [-0.25, 0.99, 0.04], [-0.38, 0.42, -0.15], [-0.15, -0.26, 0.15]]}